Computed tautomeric equilibria (isolated molecules, 298.15 K, ±0.5 kcal/mol)

tautomer A	tautomer B	ΔH (A to B) (kcal/mol)	ΔG (A to B) (kcal/mol)
C=C(C)CC(=O)N=CS(C)(=O)=O	C=C(C)C=C(O)N=CS(C)(=O)=O	7.8	7.7
NC(=O)C1CC(=O)N(CO)C1	NC(O)=C1C=C(O)N(CO)C1	46.2	46.0
NC(=O)C1CC(=O)N(CO)C1	NC(O)=C1CC(=O)N(CO)C1	22.3	21.5
NC(=O)C1CC(=O)N(CO)C1	NC(=O)C1C=C(O)N(CO)C1	25.7	25.6
NC(=O)C1CC(=O)N(CO)C1	N=C(O)C1CC(=O)N(CO)C1	12.0	11.6
CC(=O)c1cnc(C(=O)O)cn1	C=C(O)c1cnc(C(=O)O)cn1	7.8	8.6
C#CCC(C)C(=O)O	C#CCC(C)=C(O)O	24.1	24.1
CC(=O)OC1CCCCC1Cl	C=C(O)OC1CCCCC1Cl	26.6	27.5
NC(F)C(=O)NCCc1ccccc1	N=C(F)C(O)NCCc1ccccc1	22.2	21.9
NC(F)C(=O)NCCc1ccccc1	NC(F)=C(O)NCCc1ccccc1	27.6	27.1
NC(F)C(=O)NCCc1ccccc1	NC(F)C(O)=NCCc1ccccc1	14.3	14.5
CC(=O)OCC(Cl)CCC=O	C=C(O)OCC(Cl)CCC=O	27.5	29.2
CC(=O)OCC(Cl)CCC=O	CC(=O)OCC(Cl)CC=CO	8.9	8.8
CC(=O)OCC(Cl)CCC=O	C=C(O)OCC(Cl)CC=CO	33.8	34.7
CC(=O)c1cccc(Br)n1	C=C(O)c1cccc(Br)n1	8.5	9.2